**Calculated tautomeric equilibria (gas phase, 298.15 K, machine-learned potential, ±1.4 kJ/mol)**

tautomer A: tautomer B | ΔH (A to B) (kJ/mol) | ΔG (A to B) (kJ/mol)
C=C(O)C[SiH2]OC: CO[SiH2]CC(C)=O | -52.5 | -56.1
CO[SiH2]C=C(C)O: CO[SiH2]CC(C)=O | -26.7 | -29.4